# Reaction enthalpies from bond strengths (computed, isolated molecules, 298.15 K, bond dissociation enthalpies in kcal/mol, ±0.5 kcal/mol)

COc1cc(CN)no1 + methane, C -> CCc1cc(OC)on1 + ammonia, N; broken C-N in COc1cc(CN)no1 76.5, C-H in methane, C 104.7; formed C-C in CCc1cc(OC)on1 81.1, N-H in ammonia, N 107.2; ΔH 181.2 - 188.3 = -7.1 kcal/mol

COc1cc(N)on1 + hydrogen fluoride, F -> COc1cc(F)on1 + ammonia, N; broken C-N in COc1cc(N)on1 112.6, F-H in hydrogen fluoride, F 136.3; formed C-F in COc1cc(F)on1 129.7, N-H in ammonia, N 107.2; ΔH 248.9 - 236.9 = 12.0 kcal/mol

COc1cc(NC(C)=O)no1 + hydrogen chloride, Cl -> acetyl chloride, CC(=O)Cl + COc1cc(N)no1; broken C-N in COc1cc(NC(C)=O)no1 86.6, Cl-H in hydrogen chloride, Cl 103.0; formed C-Cl in acetyl chloride, CC(=O)Cl 84.2, N-H in COc1cc(N)no1 93.7; ΔH 189.6 - 177.9 = 11.7 kcal/mol